**Calculated bond strengths (isolated molecules, 298.15 K, from a machine-learned potential, ±0.5 kcal/mol)**

N#CCC=CC(=O)CC(=O)O:

bond: radicals formed, bond dissociation enthalpy (kcal/mol)
C-C: N#CCC=C[C]=O + [CH2]C(=O)O, 78.2
C-H: N#C[CH]C=CC(=O)CC(=O)O + [H] (hydrogen atom), 79.8
C-C: [CH2]C(=O)C=CCC#N + O=[C]O, 83.8
C-H: N#CCC=CC(=O)[CH]C(=O)O + [H] (hydrogen atom), 92.7
C-C: [CH2]C#N + [CH]=CC(=O)CC(=O)O, 93.7
C-C: [CH]=CCC#N + O=[C]CC(=O)O, 97.8
C-C: [C]#N + [CH2]C=CC(=O)CC(=O)O, 101.7
C-H: N#CCC=[C]C(=O)CC(=O)O + [H] (hydrogen atom), 108.8
C-O: N#CCC=CC(=O)C[C]=O + [OH] (hydroxyl radical), 109.1
C-H: N#CC[C]=CC(=O)CC(=O)O + [H] (hydrogen atom), 110.7
O-H: N#CCC=CC(=O)CC([O])=O + [H] (hydrogen atom), 110.9

CSC1C=CCCC1C(F)F:

C-S: C[S] + FC(F)C1[CH]C=CCC1, 57.7
C-S: [CH3] (methyl radical) + FC(F)C1CCC=CC1[S], 73.3
C-H: CS[C]1C=CCCC1C(F)F + [H] (hydrogen atom), 80.9
C-H: CSC1C=C[CH]CC1C(F)F + [H] (hydrogen atom), 84.2
C-C: CSC1[CH]CCC=C1 + F[CH]F, 93.7
C-H: [CH2]SC1C=CCCC1C(F)F + [H] (hydrogen atom), 94.2
C-H: CSC1C=CCC[C]1C(F)F + [H] (hydrogen atom), 97.7
C-H: CSC1C=CC[CH]C1C(F)F + [H] (hydrogen atom), 99.2
C-H: CSC1C=CCCC1[C](F)F + [H] (hydrogen atom), 102.1
C-H: CSC1C=[C]CCC1C(F)F + [H] (hydrogen atom), 109.6
C-H: CSC1[C]=CCCC1C(F)F + [H] (hydrogen atom), 110.8
C-F: CSC1C=CCCC1[CH]F + [F] (fluorine atom), 121.5